# Computed bond strengths of COB(O)NNc1c(Cl)ccc(C)c1N(C)C(=O)OCN (isolated molecules, 298.15 K, ±0.7 kcal/mol)

bond,radicals formed,bond dissociation enthalpy (kcal/mol)
C-O,methyl radical ([CH3]) + Cc1ccc(Cl)c(NNB([O])O)c1N(C)C(=O)OCN,93.8
B-O,methoxy radical (C[O]) + Cc1ccc(Cl)c(NN[B]O)c1N(C)C(=O)OCN,134.5
B-O,CO[B]NNc1c(Cl)ccc(C)c1N(C)C(=O)OCN + hydroxyl radical ([OH]),145.3
B-N,CO[B]O + Cc1ccc(Cl)c(N[NH])c1N(C)C(=O)OCN,104.3
N-N,COB([NH])O + Cc1ccc(Cl)c([NH])c1N(C)C(=O)OCN,61.6
C-N,COB(O)N[NH] + Cc1ccc(Cl)[c]c1N(C)C(=O)OCN,87.2
C-Cl,COB(O)NNc1[c]ccc(C)c1N(C)C(=O)OCN + chlorine atom ([Cl]),94.3
C-C,COB(O)NNc1c(N(C)C(=O)OCN)[c]ccc1Cl + methyl radical ([CH3]),104.9
C-N,COB(O)NNc1[c]c(C)ccc1Cl + C[N]C(=O)OCN,104.8
C-N,COB(O)NNc1c(Cl)ccc(C)c1[N]C(=O)OCN + methyl radical ([CH3]),76.5
C-N,C[N]c1c(C)ccc(Cl)c1NNB(O)OC + NCO[C]=O,86.7
C-O,COB(O)NNc1c(Cl)ccc(C)c1N(C)[C]=O + NC[O],99.9
C-O,COB(O)NNc1c(Cl)ccc(C)c1N(C)C([O])=O + [CH2]N,87.1
C-N,[CH2]OC(=O)N(C)c1c(C)ccc(Cl)c1NNB(O)OC + amino radical ([NH2]),91.4
C-H,[CH2]OB(O)NNc1c(Cl)ccc(C)c1N(C)C(=O)OCN + hydrogen atom ([H]),96.6
O-H,COB([O])NNc1c(Cl)ccc(C)c1N(C)C(=O)OCN + hydrogen atom ([H]),103.2
N-H,COB(O)[N]Nc1c(Cl)ccc(C)c1N(C)C(=O)OCN + hydrogen atom ([H]),92.5
N-H,COB(O)N[N]c1c(Cl)ccc(C)c1N(C)C(=O)OCN + hydrogen atom ([H]),79.2
C-H,COB(O)NNc1c(Cl)[c]cc(C)c1N(C)C(=O)OCN + hydrogen atom ([H]),114.0
C-H,COB(O)NNc1c(Cl)c[c]c(C)c1N(C)C(=O)OCN + hydrogen atom ([H]),113.7
C-H,[CH2]c1ccc(Cl)c(NNB(O)OC)c1N(C)C(=O)OCN + hydrogen atom ([H]),89.7
C-H,[CH2]N(C(=O)OCN)c1c(C)ccc(Cl)c1NNB(O)OC + hydrogen atom ([H]),94.0
C-H,COB(O)NNc1c(Cl)ccc(C)c1N(C)C(=O)O[CH]N + hydrogen atom ([H]),98.8
N-H,COB(O)NNc1c(Cl)ccc(C)c1N(C)C(=O)OC[NH] + hydrogen atom ([H]),103.7